Conformers (computed, isolated molecules, atoms numbered as in the SMILES, hydrogens last, ±0.4 kJ/mol)

CC(C)(C)[C@H]1CCC[C@@H]1B(O)O

conformer: shape | ΔE (kJ/mol)
1: C1-C2-C5-C6 -57°; C8-C9-B10-O11 -82°; C9-B10-O11-H30 177°; C9-B10-O12-H31 3° | 0.00
2: C1-C2-C5-C6 -56°; C8-C9-B10-O11 101°; C9-B10-O11-H30 -178°; C9-B10-O12-H31 177° | 10.94
3: C1-C2-C5-C6 -59°; C8-C9-B10-O11 103°; C9-B10-O11-H30 -177°; C9-B10-O12-H31 177° | 12.79

CC(C)(C)[C@H]1CCC[C@H]1CSc1ccccc1/N=C\c1ccco1

1: C1-C2-C5-C6 -170°; C8-C9-C10-S11 -64°; C9-C10-S11-C12 -157°; C10-S11-C12-C13 -122°; C16-C17-N18-C19 -95° | 0.00
2: C1-C2-C5-C6 -169°; C8-C9-C10-S11 -66°; C9-C10-S11-C12 168°; C10-S11-C12-C13 118°; C16-C17-N18-C19 95° | 0.89
3: C1-C2-C5-C6 -171°; C8-C9-C10-S11 -62°; C9-C10-S11-C12 88°; C10-S11-C12-C13 -127°; C16-C17-N18-C19 -94° | 1.23
4: C1-C2-C5-C6 60°; C8-C9-C10-S11 -145°; C9-C10-S11-C12 52°; C10-S11-C12-C13 -125°; C16-C17-N18-C19 -93° | 5.37
5: C1-C2-C5-C6 -44°; C8-C9-C10-S11 -68°; C9-C10-S11-C12 -69°; C10-S11-C12-C13 -85°; C16-C17-N18-C19 -114° | 7.08

CC(C)(C)[C@H]1CCC[C@@H]1CSc1ccccc1/N=C\c1ccco1

1: C1-C2-C5-C6 176°; C8-C9-C10-S11 69°; C9-C10-S11-C12 63°; C10-S11-C12-C13 -118°; C16-C17-N18-C19 -96° | 0.00
2: C1-C2-C5-C6 65°; C8-C9-C10-S11 55°; C9-C10-S11-C12 51°; C10-S11-C12-C13 -121°; C16-C17-N18-C19 -93° | 2.46
3: C1-C2-C5-C6 57°; C8-C9-C10-S11 -177°; C9-C10-S11-C12 -65°; C10-S11-C12-C13 -22°; C16-C17-N18-C19 -88° | 6.59
4: C1-C2-C5-C6 59°; C8-C9-C10-S11 -60°; C9-C10-S11-C12 87°; C10-S11-C12-C13 -127°; C16-C17-N18-C19 -95° | 11.18
5: C1-C2-C5-C6 -54°; C8-C9-C10-S11 68°; C9-C10-S11-C12 -81°; C10-S11-C12-C13 -66°; C16-C17-N18-C19 -101° | 11.87

CC(C)(C)[C@H]1CCC[C@]2(N)CCCN[C@H]2CC1

1: C1-C2-C5-C6 -65°; C8-C9-N10-H34 -65°; C8 on C9 equatorial; N10 on C9 axial; C16 on C15 equatorial | 0.00
2: C1-C2-C5-C6 -66°; C8-C9-N10-H34 70°; C8 on C9 equatorial; N10 on C9 axial; C16 on C15 equatorial | 13.82
3: C1-C2-C5-C6 171°; C8-C9-N10-H34 -178° | 18.10
4: C1-C2-C5-C6 -65°; C8-C9-N10-H34 -178° | 21.15
5: C1-C2-C5-C6 56°; C8-C9-N10-H34 -50° | 21.74

CC(C)(C)[C@H]1CCC[C@]2(N)CCCN[C@@H]2CC1

1: C1-C2-C5-C6 165°; C8-C9-N10-H34 54°; C8 on C9 equatorial; N10 on C9 axial; C16 on C15 axial | 0.00
2: C1-C2-C5-C6 -73°; C8-C9-N10-H34 -59°; C8 on C9 equatorial; N10 on C9 axial; C16 on C15 axial | 5.04
3: C1-C2-C5-C6 166°; C8-C9-N10-H34 169°; C8 on C9 equatorial; N10 on C9 axial; C16 on C15 axial | 5.50
4: C1-C2-C5-C6 176°; C8-C9-N10-H34 53° | 17.84

CC(C)(C)[C@H]1CCC[C@@]2(N)CCCN[C@@H]2CC1

1: C1-C2-C5-C6 166°; C8-C9-N10-H34 -162°; C8 on C9 equatorial; N10 on C9 axial; C16 on C15 equatorial | 0.00
2: C1-C2-C5-C6 49°; C8-C9-N10-H34 71°; C8 on C9 equatorial; N10 on C9 axial; C16 on C15 equatorial | 6.69
3: C1-C2-C5-C6 48°; C8-C9-N10-H34 154°; C8 on C9 equatorial; N10 on C9 axial; C16 on C15 equatorial | 9.08
4: C1-C2-C5-C6 -53°; C8-C9-N10-H34 -177° | 23.88